Calculated enthalpies of homolysis (isolated molecules, 298.15 K, some bonds left out, from a machine-learned potential, ±0.5 kcal/mol)

**C#CCC(F)(F)F**

bond: radicals formed; enthalpy of homolysis (kcal/mol)
- C-C: C#C[CH2] + F[C](F)F; 87.5
- C-H: C#C[CH]C(F)(F)F + [H]; 92.2
- C-C: [C]#C + [CH2]C(F)(F)F; 125.4
- C-F: C#CC[C](F)F + [F]; 127.6
- C-H: [C]#CCC(F)(F)F + [H]; 134.1

**COc1ccc(PCBr)cc1**

- C-O: [CH3] + [O]c1ccc(PCBr)cc1; 65.4
- C-Br: [CH2]Pc1ccc(OC)cc1 + [Br]; 65.9
- C-P: COc1ccc([PH])cc1 + [CH2]Br; 66.9
- P-H: COc1ccc([P]CBr)cc1 + [H]; 76.9
- C-P: COc1cc[c]cc1 + [PH]CBr; 87.1
- C-H: COc1ccc(P[CH]Br)cc1 + [H]; 95.4
- C-H: [CH2]Oc1ccc(PCBr)cc1 + [H]; 97.9
- C-O: C[O] + BrCPc1cc[c]cc1; 102.4
- C-H: COc1c[c]c(PCBr)cc1 + [H]; 112.2
- C-H: COc1[c]cc(PCBr)cc1 + [H]; 112.4

**COC(=O)CCC(C)C(C)=O**

- C-C: [CH2]CC(=O)OC + C[CH]C(C)=O; 81.0
- C-C: COC(=O)CC[CH]C(C)=O + [CH3]; 81.3
- C-C: C[CH]CCC(=O)OC + C[C]=O; 83.2
- C-C: COC(=O)CCC(C)[C]=O + [CH3]; 84.7
- C-O: [CH3] + CC(=O)C(C)CCC([O])=O; 87.9
- C-C: [CH2]C(=O)OC + [CH2]C(C)C(C)=O; 88.1
- C-H: COC(=O)CC[C](C)C(C)=O + [H]; 89.7
- C-H: COC(=O)[CH]CC(C)C(C)=O + [H]; 94.5
- C-C: CO[C]=O + [CH2]CC(C)C(C)=O; 95.3
- C-H: [CH2]C(=O)C(C)CCC(=O)OC + [H]; 96.5
- C-H: COC(=O)C[CH]C(C)C(C)=O + [H]; 99.8
- C-H: [CH2]OC(=O)CCC(C)C(C)=O + [H]; 100.2
- C-O: C[O] + CC(=O)C(C)CC[C]=O; 100.9
- C-H: [CH2]C(CCC(=O)OC)C(C)=O + [H]; 101.8

**CS(=O)(=O)c1ccc2cc(C3CC3)oc2c1**

- C-S: [CH3] + O=[S](=O)c1ccc2cc(C3CC3)oc2c1; 71.6
- C-S: C[S](=O)=O + [c]1ccc2cc(C3CC3)oc2c1; 85.1
- C-H: CS(=O)(=O)c1ccc2cc([C]3CC3)oc2c1 + [H]; 96.6
- C-H: [CH2]S(=O)(=O)c1ccc2cc(C3CC3)oc2c1 + [H]; 104.0
- C-H: CS(=O)(=O)c1ccc2cc(C3[CH]C3)oc2c1 + [H]; 109.1
- C-H: CS(=O)(=O)c1c[c]c2cc(C3CC3)oc2c1 + [H]; 113.9
- C-H: CS(=O)(=O)c1[c]cc2cc(C3CC3)oc2c1 + [H]; 114.8
- C-H: CS(=O)(=O)c1[c]c2oc(C3CC3)cc2cc1 + [H]; 116.7
- C-H: CS(=O)(=O)c1ccc2[c]c(C3CC3)oc2c1 + [H]; 120.7
- C-C: CS(=O)(=O)c1ccc2c[c]oc2c1 + [CH]1CC1; 123.5

**CC(CBr)c1ccnc(OC(=O)C2CCCN2)c1**

- C-Br: [CH2]C(C)c1ccnc(OC(=O)C2CCCN2)c1 + [Br]; 70.8
- C-H: CC(CBr)c1ccnc(OC(=O)[C]2CCCN2)c1 + [H]; 76.5
- C-C: C[CH]c1ccnc(OC(=O)C2CCCN2)c1 + [CH2]Br; 76.9
- C-C: [CH3] + O=C(Oc1cc([CH]CBr)ccn1)C1CCCN1; 77.2
- C-O: CC(CBr)c1ccnc([O])c1 + O=[C]C1CCCN1; 80.5
- C-C: CC(CBr)c1ccnc(O[C]=O)c1 + [CH]1CCCN1; 84.1
- C-H: C[C](CBr)c1ccnc(OC(=O)C2CCCN2)c1 + [H]; 85.5
- C-H: CC(CBr)c1ccnc(OC(=O)C2CC[CH]N2)c1 + [H]; 92.1
- N-H: CC(CBr)c1ccnc(OC(=O)C2CCC[N]2)c1 + [H]; 95.6
- C-C: C[CH]CBr + O=C(Oc1c[c]ccn1)C1CCCN1; 98.2
- C-H: CC(CBr)c1ccnc(OC(=O)C2[CH]CCN2)c1 + [H]; 98.3
- C-H: CC(CBr)c1ccnc(OC(=O)C2C[CH]CN2)c1 + [H]; 98.4
- C-H: CC([CH]Br)c1ccnc(OC(=O)C2CCCN2)c1 + [H]; 98.9
- C-H: [CH2]C(CBr)c1ccnc(OC(=O)C2CCCN2)c1 + [H]; 101.9
- C-H: CC(CBr)c1c[c]nc(OC(=O)C2CCCN2)c1 + [H]; 108.4
- C-H: CC(CBr)c1[c]c(OC(=O)C2CCCN2)ncc1 + [H]; 112.8
- C-H: CC(CBr)c1[c]cnc(OC(=O)C2CCCN2)c1 + [H]; 113.8

**C#Cc1cc(C=O)[nH]n1**

- C-H: C#Cc1cc([C]=O)[nH]n1 + [H]; 92.4
- C-C: C#Cc1c[c][nH]n1 + [CH]=O; 106.2
- N-H: C#CC1=N[N]C(C=O)=C1 + [H]; 106.3
- C-H: C#Cc1[c]c(C=O)[nH]n1 + [H]; 121.7
- C-H: [C]#Cc1cc(C=O)[nH]n1 + [H]; 131.9
- C-C: [C]#C + O=Cc1c[c]n[nH]1; 143.7

**CC#CC(CBr)C(=O)O**

- C-Br: [CH2]C(C#CC)C(=O)O + [Br]; 72.1
- C-C: CC#C[CH]C(=O)O + [CH2]Br; 72.4
- C-C: CC#C[CH]CBr + O=[C]O; 76.4
- C-H: CC#C[C](CBr)C(=O)O + [H]; 81.2
- C-H: [CH2]C#CC(CBr)C(=O)O + [H]; 91.6
- C-H: CC#CC([CH]Br)C(=O)O + [H]; 100.8
- C-O: CC#CC([C]=O)CBr + [OH]; 109.3
- O-H: CC#CC(CBr)C([O])=O + [H]; 110.6
- C-C: [C]#CC + O=C(O)[CH]CBr; 114.2
- C-C: [CH3] + [C]#CC(CBr)C(=O)O; 127.1

**CS(=O)(=O)C1CSCS1**

- C-S: C[S](=O)=O + [CH]1CSCS1; 62.3
- C-S: [CH3] + O=[S](=O)C1CSCS1; 71.3
- C-H: CS(=O)(=O)C1CS[CH]S1 + [H]; 87.5
- C-H: CS(=O)(=O)C1[CH]SCS1 + [H]; 89.0
- C-H: CS(=O)(=O)[C]1CSCS1 + [H]; 89.9
- C-H: [CH2]S(=O)(=O)C1CSCS1 + [H]; 103.6